## Conformers, calculated (isolated molecules, atoms numbered as in the SMILES, hydrogens last, machine-learned potential, ±0.1 kcal/mol)

### CN(C)[C@@H](Cc1nnns1)N1[C@H](S)CN[C@@H]1C(N)=O

conformer  shape                                                                                                                             energy above the lowest (kcal/mol)
1          C1-N2-C4-C5 -44°; N2-C4-C5-C6 -67°; C4-C5-C6-N7 108°; N2-C4-N11-C12 167°; N11-C12-S13-H30 -60°                                    0.00
2          C1-N2-C4-C5 170°; N2-C4-C5-C6 -163°; C4-C5-C6-N7 -93°; N2-C4-N11-C12 139°; N11-C12-S13-H30 -49°; hydrogen bond N15-H···N7 2.24 Å  0.04
3          C1-N2-C4-C5 77°; N2-C4-C5-C6 -150°; C4-C5-C6-N7 49°; N2-C4-N11-C12 55°; N11-C12-S13-H30 77°                                       0.43
4          C1-N2-C4-C5 170°; N2-C4-C5-C6 171°; C4-C5-C6-N7 -115°; N2-C4-N11-C12 136°; N11-C12-S13-H30 -64°; hydrogen bond N18-H···N2 2.03 Å  1.62
5          C1-N2-C4-C5 91°; N2-C4-C5-C6 -64°; C4-C5-C6-N7 111°; N2-C4-N11-C12 -179°; N11-C12-S13-H30 164°                                    2.35

### CN(C)[C@@](Cc1nnon1)(c1nnns1)S(C)(=O)=O

conformer  shape                                                                                          energy above the lowest (kcal/mol)
1          C1-N2-C4-C5 171°; N2-C4-C5-C6 58°; C4-C5-C6-N7 72°; N2-C4-C11-N12 172°; N2-C4-S16-C17 169°     0.00
2          C1-N2-C4-C5 177°; N2-C4-C5-C6 153°; C4-C5-C6-N7 -77°; N2-C4-C11-N12 158°; N2-C4-S16-C17 174°   1.30
3          C1-N2-C4-C5 -87°; N2-C4-C5-C6 61°; C4-C5-C6-N7 -90°; N2-C4-C11-N12 41°; N2-C4-S16-C17 -41°     2.53
4          C1-N2-C4-C5 -58°; N2-C4-C5-C6 -56°; C4-C5-C6-N7 75°; N2-C4-C11-N12 -93°; N2-C4-S16-C17 163°    3.04
5          C1-N2-C4-C5 172°; N2-C4-C5-C6 -56°; C4-C5-C6-N7 -102°; N2-C4-C11-N12 -94°; N2-C4-S16-C17 164°  3.18

### CN(C)[C@@H](Cl)[C@@H](CO)[Si@@](C)(C[Si](C)(C)C)C(=O)c1nnno1

conformer  shape                                                                                                                       energy above the lowest (kcal/mol)
1          C1-N2-C4-Cl5 67°; N2-C4-C6-C7 46°; C4-C6-C7-O8 60°; C6-C7-O8-H33 -84°; C4-C6-Si9-C10 -151°                                  0.00
2          C1-N2-C4-Cl5 68°; N2-C4-C6-C7 62°; C4-C6-C7-O8 -68°; C6-C7-O8-H33 55°; C4-C6-Si9-C10 99°; hydrogen bond O8-H···N2 2.06 Å    0.20
3          C1-N2-C4-Cl5 -65°; N2-C4-C6-C7 54°; C4-C6-C7-O8 72°; C6-C7-O8-H33 -174°; C4-C6-Si9-C10 -168°                                1.00
4          C1-N2-C4-Cl5 -62°; N2-C4-C6-C7 60°; C4-C6-C7-O8 -66°; C6-C7-O8-H33 53°; C4-C6-Si9-C10 -41°; hydrogen bond O8-H···N2 2.01 Å  1.99
5          C1-N2-C4-Cl5 64°; N2-C4-C6-C7 136°; C4-C6-C7-O8 -65°; C6-C7-O8-H33 176°; C4-C6-Si9-C10 -86°                                 2.20